Conformers, computed (isolated molecules, atoms numbered as in the SMILES, hydrogens last, ±0.1 kcal/mol)

O=C[C@H]1[C@@H](F)CC[C@@H]1[N+](=O)[O-]:

| conformer | shape | relative energy (kcal/mol) |
| --- | --- | --- |
| 1 | O1-C2-C3-C4 -131°; C7-C8-N9-O10 -84° | 0.00 |
| 2 | O1-C2-C3-C4 -107°; C7-C8-N9-O10 -73° | 1.85 |
| 3 | O1-C2-C3-C4 89°; C7-C8-N9-O10 126° | 1.90 |

O=C[C@@H]1[C@@H](F)CC[C@H]1[N+](=O)[O-]:

| conformer | shape | relative energy (kcal/mol) |
| --- | --- | --- |
| 1 | O1-C2-C3-C4 110°; C7-C8-N9-O10 -30° | 0.00 |
| 2 | O1-C2-C3-C4 120°; C7-C8-N9-O10 -73° | 0.31 |
| 3 | O1-C2-C3-C4 -103°; C7-C8-N9-O10 -113° | 3.73 |

CO/C(CCCO)=N\CCO:

| conformer | shape | relative energy (kcal/mol) |
| --- | --- | --- |
| 1 | C1-O2-C3-C4 2°; O2-C3-C4-C5 -124°; C3-C4-C5-C6 60°; C4-C5-C6-O7 56°; C5-C6-O7-H21 175°; hydrogen bond O11-H···N8 2.24 Å | 0.00 |
| 2 | C1-O2-C3-C4 3°; O2-C3-C4-C5 172°; C3-C4-C5-C6 85°; C4-C5-C6-O7 -58°; C5-C6-O7-H21 -16°; hydrogen bond O7-H···N8 1.93 Å | 0.49 |
| 3 | C1-O2-C3-C4 -17°; O2-C3-C4-C5 -79°; C3-C4-C5-C6 -73°; C4-C5-C6-O7 -68°; C5-C6-O7-H21 161°; hydrogen bond O11-H···N8 2.24 Å | 0.62 |
| 4 | C1-O2-C3-C4 -20°; O2-C3-C4-C5 -78°; C3-C4-C5-C6 173°; C4-C5-C6-O7 -64°; C5-C6-O7-H21 -77°; hydrogen bond O11-H···N8 2.25 Å | 0.72 |
| 5 | C1-O2-C3-C4 -2°; O2-C3-C4-C5 177°; C3-C4-C5-C6 -73°; C4-C5-C6-O7 -180°; C5-C6-O7-H21 60°; hydrogen bond O11-H···N8 2.28 Å | 1.14 |

C/N=C(\C#N)Cc1ccc(N)cc1:

| conformer | shape | relative energy (kcal/mol) |
| --- | --- | --- |
| 1 | N2-C3-C6-C7 -113°; C3-C6-C7-C8 -100°; C9-C10-N11-H21 28° | 0.00 |
| 2 | N2-C3-C6-C7 110°; C3-C6-C7-C8 96°; C9-C10-N11-H21 26° | 0.12 |
| 3 | N2-C3-C6-C7 -2°; C3-C6-C7-C8 83°; C9-C10-N11-H21 156° | 1.84 |